Computed reaction enthalpies from bond strengths (isolated molecules, 298.15 K, bond dissociation enthalpies in kJ/mol, ±2 kJ/mol)

CC(C)(C)c1ccnc(Cl)n1 + BrBr -> CC(C)(C)Br + Clc1nccc(Br)n1; broken C-C in CC(C)(C)c1ccnc(Cl)n1 406.3, Br-Br in BrBr 192.5; formed C-Br in CC(C)(C)Br 297.3, C-Br in Clc1nccc(Br)n1 321.2; ΔH 598.8 - 618.5 = -19.7 kJ/mol

CC(C)(C)c1ccnc(O)n1 + [H][H] -> Oc1ncccn1 + CC(C)C; broken C-C in CC(C)(C)c1ccnc(O)n1 406.4, H-H in [H][H] 435.4; formed C-H in Oc1ncccn1 447.7, C-H in CC(C)C 404.9; ΔH 841.8 - 852.6 = -10.8 kJ/mol

CC(C)(C)c1nccc(C(=O)O)n1 + F -> O=C(O)c1ccnc(F)n1 + CC(C)C; broken C-C in CC(C)(C)c1nccc(C(=O)O)n1 421.3, F-H in F 570.3; formed C-F in O=C(O)c1ccnc(F)n1 541.0, C-H in CC(C)C 404.9; ΔH 991.6 - 945.9 = 45.7 kJ/mol